Computed heats of reaction (isolated molecules, 298.15 K, ±0.7 kcal/mol):

reaction: heat of reaction (kcal/mol), Gibbs energy of reaction (kcal/mol)
- c1cc2c(o1)CSCC2 + ClCl (chlorine) = Clc1cc2c(o1)CSCC2 + Cl (hydrogen chloride): -26.7, -26.3
- c1cc2c(o1)CSCC2 + ClCl (chlorine) = ClC1SCCc2ccoc21 + Cl (hydrogen chloride): -28.7, -28.1
- c1cc2c(o1)CSCC2 + O[N+](=O)[O-] (nitric acid) = O=[N+]([O-])c1coc2c1CCSC2 + O (water): -28.1, -26.8
- c1cc2c(o1)CSCC2 + ClCl (chlorine) = ClC1Cc2ccoc2CS1 + Cl (hydrogen chloride): -29.0, -28.3
- c1cc2c(o1)CSCC2 + ClCl (chlorine) = Clc1coc2c1CCSC2 + Cl (hydrogen chloride): -27.0, -26.7
- c1cc2c(o1)CSCC2 + O[N+](=O)[O-] (nitric acid) = O=[N+]([O-])c1cc2c(o1)CSCC2 + O (water): -26.2, -24.9
- c1cc2c(o1)CSCC2 + OO (hydrogen peroxide) = O=S1CCc2ccoc2C1 + O (water): -51.8, -50.4
- CC(C)CC=CCN(C)C + ClCl (chlorine) = CC(C)CC=CC(Cl)N(C)C + Cl (hydrogen chloride): -34.7, -34.1
- CC(C)CC=CCN(C)C + Cl (hydrogen chloride) = CC(C)CC(Cl)CCN(C)C: -13.8, -2.6
- CC(C)CC=CCN(C)C + Br (hydrogen bromide) = CC(C)CCC(Br)CN(C)C: -16.2, -4.9
- CC(C)CC=CCN(C)C + O (water) = CC(C)CC(O)CCN(C)C: -11.5, 1.0
- CC(C)CC=CCN(C)C + Br (hydrogen bromide) = CC(C)CC(Br)CCN(C)C: -15.0, -3.6
- CC(C)CC=CCN(C)C + Cl (hydrogen chloride) = CC(C)CCC(Cl)CN(C)C: -13.1, -2.2
- CC(C)CC=CCN(C)C + [H][H] (hydrogen) = CC(C)CCCCN(C)C: -26.4, -17.0
- CC(C)CC=CCN(C)C + O (water) = CC(C)CCC(O)CN(C)C: -11.6, 0.1
- COC(=O)CC(=O)OCS(C)(=O)=O + O (water) = CO (methanol) + CS(=O)(=O)COC(=O)CC(=O)O: 5.6, 4.2
- COC(=O)CC(=O)OCS(C)(=O)=O + C (methane) = CCC(=O)OCS(C)(=O)=O + COC=O (methyl formate): 7.4, 4.7
- COC(=O)CC(=O)OCS(C)(=O)=O + ClCl (chlorine) = COC(=O)CC(=O)OCS(=O)(=O)CCl + Cl (hydrogen chloride): -21.4, -20.7
- COC(=O)CC(=O)OCS(C)(=O)=O + ClCl (chlorine) = CS(=O)(=O)COC(=O)CC(=O)OCCl + Cl (hydrogen chloride): -27.1, -25.9
- COC(=O)CC(=O)OCS(C)(=O)=O + O (water) = COC(=O)CC(=O)O + CS(=O)(=O)CO: 0.8, -1.2
- COC(=O)CC(=O)OCS(C)(=O)=O + C (methane) = CC(=O)OCS(C)(=O)=O + COC(C)=O (methyl acetate): 0.5, -3.3
- CC(C)(C)c1cc(C(N)=O)nc(Br)n1 + O (water) = CC(C)(C)c1cc(C(=O)O)nc(Br)n1 + N (ammonia): 5.7, 5.9
- CC(C)(C)c1cc(C(N)=O)nc(Br)n1 + O[N+](=O)[O-] (nitric acid) = CC(C)(C)c1nc(Br)nc(C(N)=O)c1[N+](=O)[O-] + O (water): -14.9, -12.8
- CC(C)(C)c1cc(C(N)=O)nc(Br)n1 + Cl (hydrogen chloride) = CC(C)(C)c1cc(C(N)=O)nc(Cl)n1 + Br (hydrogen bromide): 0.3, 0.3
- CC(C)(C)c1cc(C(N)=O)nc(Br)n1 + ClCl (chlorine) = CC(C)(C)c1nc(Br)nc(C(N)=O)c1Cl + Cl (hydrogen chloride): -16.7, -15.8
- CC(C)(C)c1cc(C(N)=O)nc(Br)n1 + C (methane) = CC (ethane) + CC(C)c1cc(C(N)=O)nc(Br)n1: 4.6, 3.0
- CC(C)(C)c1cc(C(N)=O)nc(Br)n1 + ClCl (chlorine) = CC(C)(CCl)c1cc(C(N)=O)nc(Br)n1 + Cl (hydrogen chloride): -28.6, -27.7
- CC(=O)NCOCOCBr + N (ammonia) = CC(=O)NCOCOCN + Br (hydrogen bromide): -0.1, 0.6
- CC(=O)NCOCOCBr + C (methane) = CC (ethane) + O=CNCOCOCBr: 9.3, 9.0
- CC(=O)NCOCOCBr + Cl (hydrogen chloride) = CC(=O)NCOCOCCl + Br (hydrogen bromide): 4.5, 4.6
- CC(=O)NCOCOCBr + O (water) = CC(=O)O (acetic acid) + NCOCOCBr: 3.5, 1.5
- CC(=O)NCOCOCBr + ClCl (chlorine) = O=C(CCl)NCOCOCBr + Cl (hydrogen chloride): -26.4, -25.0
- CC(=O)NCOCOCBr + ClCl (chlorine) = CC(=O)NC(Cl)OCOCBr + Cl (hydrogen chloride): -29.2, -28.6
- C=CC(CC(C=C)C(C)C)OC(F)(F)F + [H][H] (hydrogen) = C=CC(CC(CC)C(C)C)OC(F)(F)F: -27.1, -18.1
- C=CC(CC(C=C)C(C)C)OC(F)(F)F + ClCl (chlorine) = C=CC(CC(C=C)C(C)(C)Cl)OC(F)(F)F + Cl (hydrogen chloride): -31.4, -29.7
- C=CC(CC(C=C)C(C)C)OC(F)(F)F + BrBr (bromine) = C=CC(CC(OC(F)(F)F)C(Br)CBr)C(C)C: -24.4, -11.7
- C=CC(CC(C=C)C(C)C)OC(F)(F)F + C=CC=C (1,3-butadiene) = C=CC(CC(C(C)C)C1CC=CCC1)OC(F)(F)F: -35.0, -18.9
- C=CC(CC(C=C)C(C)C)OC(F)(F)F + BrBr (bromine) = C=CC(CC(C(C)C)C(Br)CBr)OC(F)(F)F: -25.2, -12.3
- C=CC(CC(C=C)C(C)C)OC(F)(F)F + O (water) = C=CC(CC(CCO)C(C)C)OC(F)(F)F: -6.3, 5.4
- C=CC(CC(C=C)C(C)C)OC(F)(F)F + Cl (hydrogen chloride) = C=CC(CC(CCCl)C(C)C)OC(F)(F)F: -11.4, -0.1
- C=CC(CC(C=C)C(C)C)OC(F)(F)F + C (methane) = C=CC (propene) + C=CC(CCOC(F)(F)F)C(C)C: 5.1, 2.8
- C=C(C1CC1)[N+](=O)[O-] + Br (hydrogen bromide) = CC(Br)(C1CC1)[N+](=O)[O-]: -14.6, -3.6
- C=C(C1CC1)[N+](=O)[O-] + C (methane) = C=C[N+](=O)[O-] + CC1CC1 (methylcyclopropane): 6.8, 4.7
- C=C(C1CC1)[N+](=O)[O-] + [H][H] (hydrogen) = C=C(C(C)C)[N+](=O)[O-]: -37.4, -29.1
- C=C(C1CC1)[N+](=O)[O-] + Br (hydrogen bromide) = O=[N+]([O-])C(CBr)C1CC1: -16.8, -6.4
- C=C(C1CC1)[N+](=O)[O-] + ClCl (chlorine) = C=C(C1CC1Cl)[N+](=O)[O-] + Cl (hydrogen chloride): -26.9, -26.2
- C=C(C1CC1)[N+](=O)[O-] + Cl (hydrogen chloride) = O=[N+]([O-])C(CCl)C1CC1: -14.6, -4.3
- C=C(C1CC1)[N+](=O)[O-] + ClCl (chlorine) = C=C([N+](=O)[O-])C1(Cl)CC1 + Cl (hydrogen chloride): -25.9, -25.1
- C=C(C1CC1)[N+](=O)[O-] + [H][H] (hydrogen) = C=C(CCC)[N+](=O)[O-]: -36.6, -28.8
- COCCC(O)(CCl)OC + C (methane) = CCl (chloromethane) + COCCC(C)(O)OC: 4.6, 3.1
- COCCC(O)(CCl)OC + ClCl (chlorine) = COCC(Cl)C(O)(CCl)OC + Cl (hydrogen chloride): -26.1, -25.3
- COCCC(O)(CCl)OC + C (methane) = CCCl (chloroethane) + COCCC(O)OC: 4.3, 1.7
- COCCC(O)(CCl)OC + O (water) = COCCC(O)(CO)OC + Cl (hydrogen chloride): 2.9, 3.6
- COCCC(O)(CCl)OC + ClCl (chlorine) = COC(Cl)CC(O)(CCl)OC + Cl (hydrogen chloride): -31.6, -30.7
- COCCC(O)(CCl)OC = COCCC(=CCl)OC + O (water): 18.1, 6.0
- COCCC(O)(CCl)OC = COCC=C(CCl)OC + O (water): 18.6, 6.6
- CC(C)c1cc(C(F)(F)F)ccn1 + C (methane) = CC (ethane) + CCc1cc(C(F)(F)F)ccn1: 4.3, 3.0
- CC(C)c1cc(C(F)(F)F)ccn1 + ClCl (chlorine) = CC(C)c1cc(C(F)(F)F)cc(Cl)n1 + Cl (hydrogen chloride): -30.3, -29.8
- CC(C)c1cc(C(F)(F)F)ccn1 + O[N+](=O)[O-] (nitric acid) = CC(C)c1cc(C(F)(F)F)c([N+](=O)[O-])cn1 + O (water): -21.0, -19.4
- CC(C)c1cc(C(F)(F)F)ccn1 + O[N+](=O)[O-] (nitric acid) = CC(C)c1cc(C(F)(F)F)cc([N+](=O)[O-])n1 + O (water): -27.7, -26.3
- CC(C)c1cc(C(F)(F)F)ccn1 + ClCl (chlorine) = CC(C)(Cl)c1cc(C(F)(F)F)ccn1 + Cl (hydrogen chloride): -30.4, -29.3
- CC(C)c1cc(C(F)(F)F)ccn1 + ClCl (chlorine) = CC(CCl)c1cc(C(F)(F)F)ccn1 + Cl (hydrogen chloride): -29.0, -28.3
- CC(C)c1cc(C(F)(F)F)ccn1 + ClCl (chlorine) = CC(C)c1cc(C(F)(F)F)c(Cl)cn1 + Cl (hydrogen chloride): -25.6, -25.0
- ClC1CCN(Cc2ccccc2)CC1 + ClCl (chlorine) = Clc1ccccc1CN1CCC(Cl)CC1 + Cl (hydrogen chloride): -28.9, -28.0
- ClC1CCN(Cc2ccccc2)CC1 + ClCl (chlorine) = ClC1CCN(C(Cl)c2ccccc2)CC1 + Cl (hydrogen chloride): -33.5, -32.6
- ClC1CCN(Cc2ccccc2)CC1 = C1=CCN(Cc2ccccc2)CC1 + Cl (hydrogen chloride): 17.0, 5.8
- ClC1CCN(Cc2ccccc2)CC1 + O (water) = OC1CCN(Cc2ccccc2)CC1 + Cl (hydrogen chloride): 5.9, 6.2
- ClC1CCN(Cc2ccccc2)CC1 + O[N+](=O)[O-] (nitric acid) = O=[N+]([O-])c1ccc(CN2CCC(Cl)CC2)cc1 + O (water): -30.8, -29.1
- ClC1CCN(Cc2ccccc2)CC1 + ClCl (chlorine) = ClC1(Cl)CCN(Cc2ccccc2)CC1 + Cl (hydrogen chloride): -29.0, -27.9
- ClC1CCN(Cc2ccccc2)CC1 + O[N+](=O)[O-] (nitric acid) = O=[N+]([O-])c1ccccc1CN1CCC(Cl)CC1 + O (water): -29.1, -27.0
- ClC1CCN(Cc2ccccc2)CC1 + C (methane) = CN1CCC(Cl)CC1 + Cc1ccccc1 (toluene): 4.3, 1.2
- CSCC=CC(=O)CO + C=CC=C (1,3-butadiene) = CSCC1CC=CCC1C(=O)CO: -37.7, -22.7
- CSCC=CC(=O)CO + O (water) = CSCCC(O)C(=O)CO: -7.5, 3.9
- CSCC=CC(=O)CO + BrBr (bromine) = CSCC(Br)C(Br)C(=O)CO: -22.5, -9.7
- CSCC=CC(=O)CO + O (water) = CSCC(O)CC(=O)CO: -10.7, 0.9
- CSCC=CC(=O)CO + C (methane) = CC=CCSC + O=CCO: 10.9, 8.6
- CSCC=CC(=O)CO + Cl (hydrogen chloride) = CSCC(Cl)CC(=O)CO: -13.6, -2.6
- CSCC=CC(=O)CO + CN (methylamine) = CN=C(C=CCSC)CO + O (water): 0.1, 1.0
- CSCC=CC(=O)CO + C (methane) = CO (methanol) + CSCC=CC(C)=O: 6.5, 4.0
- Cc1ccc(CC(=O)CCO)cc1 + CN (methylamine) = CN=C(CCO)Cc1ccc(C)cc1 + O (water): -0.5, 1.0
- Cc1ccc(CC(=O)CCO)cc1 + O (water) = Cc1ccc(CC(O)(O)CCO)cc1: -6.0, 6.0
- Cc1ccc(CC(=O)CCO)cc1 + O[N+](=O)[O-] (nitric acid) = Cc1ccc(CC(=O)CCO)c([N+](=O)[O-])c1 + O (water): -29.0, -26.8
- Cc1ccc(CC(=O)CCO)cc1 + O[N+](=O)[O-] (nitric acid) = Cc1ccc(CC(=O)CCO)cc1[N+](=O)[O-] + O (water): -28.2, -25.8
- Cc1ccc(CC(=O)CCO)cc1 = C=CC(=O)Cc1ccc(C)cc1 + O (water): 11.0, -0.5
- Cc1ccc(CC(=O)CCO)cc1 + [H][H] (hydrogen) = Cc1ccc(CC(O)CCO)cc1: -14.9, -6.1
- Cc1ccc(CC(=O)CCO)cc1 + ClCl (chlorine) = Cc1ccc(C(Cl)C(=O)CCO)cc1 + Cl (hydrogen chloride): -26.7, -26.0
- Cc1ccc(CC(=O)CCO)cc1 + NO (hydroxylamine) = Cc1ccc(CC(CCO)=NO)cc1 + O (water): -10.2, -8.4